Heats of reaction, calculated (gas phase, 298.15 K, from a machine-learned potential, ±0.6 kcal/mol):

reaction: ΔH (kcal/mol), ΔG (kcal/mol)
CC=CC1CO1 + O → CC=CC(O)CO: -22.6, -12.2
NCNC(=O)NCCO + O → NCN + O=C(O)NCCO: 4.9, 3.2
NCCC=CCO + [H][H] → NCCCCCO: -27.9, -18.9
C1CC2NCSC2CN1 + OO → O=S1CNC2CCNCC21 + O: -50.9, -49.6
CC#CCC(O)=NC + ClCl → CN=C(O)CC#CCCl + Cl: -23.8, -22.8
FC(F)CC=CS + O → OC(CS)CC(F)F: -11.5, 0.1
COC(=O)C(CO)CO + ClCl → COC(=O)C(Cl)(CO)CO + Cl: -26.1, -25.6